## Computed conformers (gas phase, atoms numbered as in the SMILES, hydrogens last, from a machine-learned potential, ±0.4 kJ/mol)

### O=C(O)CC#Cc1ccc(Cl)cc1

{"conformer": "1", "shape": "O1-C2-O3-H14 0°; O1-C2-C4-C5 -1°", "energy_above_the_lowest_kj_per_mol": 0.00}
{"conformer": "2", "shape": "O1-C2-O3-H14 0°; O1-C2-C4-C5 -3°", "energy_above_the_lowest_kj_per_mol": 0.44}
{"conformer": "3", "shape": "O1-C2-O3-H14 -1°; O1-C2-C4-C5 130°", "energy_above_the_lowest_kj_per_mol": 2.27}
{"conformer": "4", "shape": "O1-C2-O3-H14 180°; O1-C2-C4-C5 -176°", "energy_above_the_lowest_kj_per_mol": 7.60}
{"conformer": "5", "shape": "O1-C2-O3-H14 -180°; O1-C2-C4-C5 0°", "energy_above_the_lowest_kj_per_mol": 23.33}

### CC(=O)N[C@H]1CO[C@@H](c2ccccc2)C1

{"conformer": "1", "shape": "C1-C2-N4-C5 -176°; C2-N4-C5-C6 77°; O7-C8-C9-C10 -178°", "energy_above_the_lowest_kj_per_mol": 0.00}
{"conformer": "2", "shape": "C1-C2-N4-C5 165°; C2-N4-C5-C6 -177°; O7-C8-C9-C10 -7°", "energy_above_the_lowest_kj_per_mol": 0.16}
{"conformer": "3", "shape": "C1-C2-N4-C5 176°; C2-N4-C5-C6 155°; O7-C8-C9-C10 30°", "energy_above_the_lowest_kj_per_mol": 9.31}
{"conformer": "4", "shape": "C1-C2-N4-C5 -178°; C2-N4-C5-C6 78°; O7-C8-C9-C10 31°", "energy_above_the_lowest_kj_per_mol": 9.64}
{"conformer": "5", "shape": "C1-C2-N4-C5 180°; C2-N4-C5-C6 77°; O7-C8-C9-C10 -159°", "energy_above_the_lowest_kj_per_mol": 9.71}

### FCc1ccc(-c2ccc(Cl)cc2)o1

{"conformer": "1", "shape": "F1-C2-C3-C4 -104°; C5-C6-C7-C8 171°", "energy_above_the_lowest_kj_per_mol": 0.00}
{"conformer": "2", "shape": "F1-C2-C3-C4 0°; C5-C6-C7-C8 0°", "energy_above_the_lowest_kj_per_mol": 6.43}

### COC/C=C\[C@H](C=O)Oc1ccccc1

{"conformer": "1", "shape": "C1-O2-C3-C4 -177°; O2-C3-C4-C5 -107°; C4-C5-C6-C7 -94°; C5-C6-C7-O8 70°; C5-C6-O9-C10 -75°", "energy_above_the_lowest_kj_per_mol": 0.00}
{"conformer": "2", "shape": "C1-O2-C3-C4 77°; O2-C3-C4-C5 19°; C4-C5-C6-C7 -121°; C5-C6-C7-O8 42°; C5-C6-O9-C10 -74°", "energy_above_the_lowest_kj_per_mol": 0.46}
{"conformer": "3", "shape": "C1-O2-C3-C4 -72°; O2-C3-C4-C5 139°; C4-C5-C6-C7 94°; C5-C6-C7-O8 87°; C5-C6-O9-C10 -73°", "energy_above_the_lowest_kj_per_mol": 1.71}
{"conformer": "4", "shape": "C1-O2-C3-C4 -72°; O2-C3-C4-C5 134°; C4-C5-C6-C7 -91°; C5-C6-C7-O8 85°; C5-C6-O9-C10 -76°", "energy_above_the_lowest_kj_per_mol": 2.76}
{"conformer": "5", "shape": "C1-O2-C3-C4 179°; O2-C3-C4-C5 11°; C4-C5-C6-C7 -85°; C5-C6-C7-O8 -115°; C5-C6-O9-C10 -166°", "energy_above_the_lowest_kj_per_mol": 3.05}

### C[C@H]1CC[C@](C=O)(S(N)(=O)=O)SO[C@@]1(C)Br

{"conformer": "1", "shape": "C4-C5-C6-O7 -144°; C4-C5-S8-N9 177°; C5-S8-N9-H26 -55°; hydrogen bond N9-H···O7 2.13 Å", "energy_above_the_lowest_kj_per_mol": 0.00}
{"conformer": "2", "shape": "C4-C5-C6-O7 -119°; C4-C5-S8-N9 67°; C5-S8-N9-H26 84°", "energy_above_the_lowest_kj_per_mol": 2.88}
{"conformer": "3", "shape": "C4-C5-C6-O7 5°; C4-C5-S8-N9 -171°; C5-S8-N9-H26 116°", "energy_above_the_lowest_kj_per_mol": 5.17}
{"conformer": "4", "shape": "C4-C5-C6-O7 -28°; C4-C5-S8-N9 51°; C5-S8-N9-H26 64°", "energy_above_the_lowest_kj_per_mol": 8.66}
{"conformer": "5", "shape": "C4-C5-C6-O7 -12°; C4-C5-S8-N9 53°; C5-S8-N9-H26 -113°", "energy_above_the_lowest_kj_per_mol": 10.31}

### C[C@H]1CC[C@@](C=O)(S(N)(=O)=O)SO[C@]1(C)Br

{"conformer": "1", "shape": "C4-C5-C6-O7 6°; C4-C5-S8-N9 61°; C5-S8-N9-H26 100°", "energy_above_the_lowest_kj_per_mol": 0.00}
{"conformer": "2", "shape": "C4-C5-C6-O7 1°; C4-C5-S8-N9 168°; C5-S8-N9-H26 -104°", "energy_above_the_lowest_kj_per_mol": 0.07}
{"conformer": "3", "shape": "C4-C5-C6-O7 10°; C4-C5-S8-N9 -67°; C5-S8-N9-H26 -113°", "energy_above_the_lowest_kj_per_mol": 3.34}
{"conformer": "4", "shape": "C4-C5-C6-O7 36°; C4-C5-S8-N9 -65°; C5-S8-N9-H26 -59°", "energy_above_the_lowest_kj_per_mol": 4.10}
{"conformer": "5", "shape": "C4-C5-C6-O7 -99°; C4-C5-S8-N9 66°; C5-S8-N9-H26 -75°", "energy_above_the_lowest_kj_per_mol": 4.45}